# Heats of reaction, calculated (isolated molecules, 298.15 K, ±0.8 kcal/mol)

reaction	type	ΔH (kcal/mol)	Gibbs energy of reaction (kcal/mol)
COC(O)(CC(F)(F)F)c1ccc(N)cc1 + ClCl (chlorine) → COC(O)(CC(F)(F)F)c1ccc(N)c(Cl)c1 + Cl (hydrogen chloride)	chlorination of the aromatic ring	-30.5	-29.6
COC(O)(CC(F)F)OC(F)(F)F + ClCl (chlorine) → COC(O)(CC(F)(F)Cl)OC(F)(F)F + Cl (hydrogen chloride)	chlorination of a saturated carbon	-25.4	-24.2
COC(O)(CC(N)=O)C1CC1 → COC(CC(N)=O)=C1CC1 + O (water)	loss of water	28.2	15.6
COC(O)(CC(N)=O)OC(F)(F)F + ClCl (chlorine) → NC(=O)CC(O)(OCCl)OC(F)(F)F + Cl (hydrogen chloride)	chlorination of a saturated carbon	-27.4	-26.6
COC(O)(CC1CC1)C(F)(F)F + C (methane) → CC1CC1 (methylcyclopropane) + COC(C)(O)C(F)(F)F	exchange of groups with methane	2.4	-0.1
COC(O)(CC1CCC1)c1ccncc1 + ClCl (chlorine) → COC(O)(CC1CCC1)c1ccncc1Cl + Cl (hydrogen chloride)	chlorination of the aromatic ring	-24.9	-23.6
COC(O)(CC=O)C(F)F + ClCl (chlorine) → COC(O)(C(F)F)C(Cl)C=O + Cl (hydrogen chloride)	chlorination of a saturated carbon	-23.3	-22.6
COC(O)(CC=O)P(C)C + ClCl (chlorine) → COC(O)(CC=O)P(C)CCl + Cl (hydrogen chloride)	chlorination of a saturated carbon	-25.9	-25.8